## Conformers, calculated (gas phase, atoms numbered as in the SMILES, hydrogens last, ±0.1 kcal/mol)

### NN[C@@H]1CC[C@@H](C=O)CC[C@@H]1O

conformer,shape,energy above the lowest (kcal/mol)
1,H13-N1-N2-C3 -86°; N1-N2-C3-C4 -162°; C5-C6-C7-O8 7°; C10-C11-O12-H28 -157°,0.00
2,H13-N1-N2-C3 32°; N1-N2-C3-C4 -163°; C5-C6-C7-O8 5°; C10-C11-O12-H28 -151°,1.11
3,H13-N1-N2-C3 86°; N1-N2-C3-C4 -159°; C5-C6-C7-O8 -3°; C10-C11-O12-H28 -174°,1.27
4,H13-N1-N2-C3 86°; N1-N2-C3-C4 -162°; C5-C6-C7-O8 127°; C10-C11-O12-H28 -166°,1.59
5,H13-N1-N2-C3 86°; N1-N2-C3-C4 -162°; C5-C6-C7-O8 -99°; C10-C11-O12-H28 -165°,2.20

### NN[C@@H]1CC[C@@H](C=O)CC[C@H]1O

conformer,shape,energy above the lowest (kcal/mol)
1,H13-N1-N2-C3 83°; N1-N2-C3-C4 -167°; C5-C6-C7-O8 1°; C10-C11-O12-H28 166°,0.00
2,H13-N1-N2-C3 -88°; N1-N2-C3-C4 53°; C5-C6-C7-O8 1°; C10-C11-O12-H28 166°,0.52
3,H13-N1-N2-C3 -89°; N1-N2-C3-C4 -73°; C5-C6-C7-O8 126°; C10-C11-O12-H28 50°; hydrogen bond N2-H···O12 2.26 Å,1.60
4,H13-N1-N2-C3 87°; N1-N2-C3-C4 -74°; C5-C6-C7-O8 128°; C10-C11-O12-H28 -57°,1.71
5,H13-N1-N2-C3 -151°; N1-N2-C3-C4 70°; C5-C6-C7-O8 127°; C10-C11-O12-H28 -50°,1.89